Conformers (computed, gas phase, atoms numbered as in the SMILES, hydrogens last, ±0.004 eV)

**C[Si](C)(C)[C@H]1CO[C@@H](/C=N\O)C1**

conformer	shape	energy above the lowest (eV)
1	C1-Si2-C5-C6 59°; O7-C8-C9-N10 -167°; C9-N10-O11-H27 177°	0.000
2	C1-Si2-C5-C6 -63°; O7-C8-C9-N10 -166°; C9-N10-O11-H27 177°	0.000
3	C1-Si2-C5-C6 -178°; O7-C8-C9-N10 58°; C9-N10-O11-H27 -179°	0.116
4	C1-Si2-C5-C6 -65°; O7-C8-C9-N10 24°; C9-N10-O11-H27 -12°; hydrogen bond O11-H···O7 1.75 Å	0.159

**CS(=O)(=O)CNCCl**

conformer	shape	energy above the lowest (eV)
1	C1-S2-C5-N6 67°; S2-C5-N6-C7 -175°; C5-N6-C7-Cl8 -61°	0.000
2	C1-S2-C5-N6 -62°; S2-C5-N6-C7 -87°; C5-N6-C7-Cl8 -65°	0.003
3	C1-S2-C5-N6 -165°; S2-C5-N6-C7 -172°; C5-N6-C7-Cl8 -61°	0.110
4	C1-S2-C5-N6 173°; S2-C5-N6-C7 78°; C5-N6-C7-Cl8 80°	0.172
5	C1-S2-C5-N6 -95°; S2-C5-N6-C7 62°; C5-N6-C7-Cl8 66°	0.184

**CP(C)[C@H](N)CC1CCC1**

conformer	shape	energy above the lowest (eV)
1	C1-P2-C4-N5 -168°; P2-C4-N5-H18 174°; P2-C4-C6-C7 -173°; C4-C6-C7-C8 68°	0.000
2	C1-P2-C4-N5 47°; P2-C4-N5-H18 165°; P2-C4-C6-C7 -170°; C4-C6-C7-C8 65°	0.020
3	C1-P2-C4-N5 -55°; P2-C4-N5-H18 167°; P2-C4-C6-C7 -64°; C4-C6-C7-C8 -169°	0.032
4	C1-P2-C4-N5 -68°; P2-C4-N5-H18 -68°; P2-C4-C6-C7 -173°; C4-C6-C7-C8 76°	0.035
5	C1-P2-C4-N5 52°; P2-C4-N5-H18 54°; P2-C4-C6-C7 -169°; C4-C6-C7-C8 176°	0.048

**Nc1cc(C(=O)Oc2cnccn2)ccn1**

conformer	shape	energy above the lowest (eV)
1	H17-N1-C2-C3 164°; C3-C4-C5-O6 1°; C4-C5-O7-C8 180°; C5-O7-C8-C9 -61°	0.000
2	H17-N1-C2-C3 27°; C3-C4-C5-O6 -2°; C4-C5-O7-C8 176°; C5-O7-C8-C9 100°	0.000
3	H17-N1-C2-C3 -27°; C3-C4-C5-O6 174°; C4-C5-O7-C8 179°; C5-O7-C8-C9 55°	0.002
4	H17-N1-C2-C3 -27°; C3-C4-C5-O6 1°; C4-C5-O7-C8 174°; C5-O7-C8-C9 105°	0.002
5	H17-N1-C2-C3 -27°; C3-C4-C5-O6 178°; C4-C5-O7-C8 176°; C5-O7-C8-C9 97°	0.005

**CC(=O)c1cc(S)[nH]n1**

conformer	shape	energy above the lowest (eV)
1	C1-C2-C4-C5 -179°; C5-C6-S7-H14 -93°	0.000
2	C1-C2-C4-C5 -178°; C5-C6-S7-H14 92°	0.000
3	C1-C2-C4-C5 1°; C5-C6-S7-H14 93°	0.173

**O=C(CC(F)F)C[C@H](O)[SiH3]**

conformer	shape	energy above the lowest (eV)
1	O1-C2-C3-C4 -44°; C2-C3-C4-F5 175°; O1-C2-C7-C8 -1°; C2-C7-C8-O9 -61°; C7-C8-O9-H17 68°; hydrogen bond O9-H···O1 2.18 Å	0.000
2	O1-C2-C3-C4 -22°; C2-C3-C4-F5 172°; O1-C2-C7-C8 -2°; C2-C7-C8-O9 68°; C7-C8-O9-H17 -72°	0.055
3	O1-C2-C3-C4 -30°; C2-C3-C4-F5 174°; O1-C2-C7-C8 -1°; C2-C7-C8-O9 68°; C7-C8-O9-H17 -72°	0.055
4	O1-C2-C3-C4 23°; C2-C3-C4-F5 71°; O1-C2-C7-C8 127°; C2-C7-C8-O9 -47°; C7-C8-O9-H17 -64°	0.117
5	O1-C2-C3-C4 -132°; C2-C3-C4-F5 -71°; O1-C2-C7-C8 -11°; C2-C7-C8-O9 62°; C7-C8-O9-H17 -63°; hydrogen bond O9-H···O1 2.11 Å	0.123